Relaxed molecules, computed positions (Å). Atoms in no particular order

26
C10H12N2O2
N -0.98 1.32 0.12
C 1.09 1.29 -1.54
H 2.75 -0.67 -0.58
H 2.46 -3.12 -0.84
C 1.73 -2.44 -1.26
C -1.88 1.13 1.01
H -1.08 -0.12 4.11
H -1.85 -0.97 2.76
C 1.31 1.68 -0.11
C -1.72 1.18 2.50
C -0.13 -0.79 -2.33
H 1.97 1.62 -2.08
C -0.20 -2.17 -2.43
O 0.25 1.64 0.75
H 0.21 1.78 -1.94
C 0.94 -0.21 -1.66
H -1.03 1.98 2.76
H -2.68 1.40 2.95
O 2.38 1.99 0.35
H -2.84 0.88 0.58
C 1.90 -1.07 -1.12
H -1.02 -2.64 -2.95
C -1.18 -0.15 3.02
N 0.71 -3.00 -1.90
H -0.20 -0.36 2.60
H -0.90 -0.17 -2.77

SMILES: CC/C=N\OC(=O)Cc1ccncc1

---

34
C14H20
C 1.03 3.54 1.02
C -1.32 -2.86 -2.25
H -3.00 -4.06 -2.86
H 0.60 -0.65 1.60
H 2.10 3.51 0.84
H 2.29 1.82 2.70
C -2.01 -3.77 -3.22
C 0.04 -1.19 -0.41
H -1.44 -4.68 -3.38
H -1.37 1.27 2.04
H 0.93 2.54 3.56
H 0.90 0.83 3.15
H 0.38 1.49 -0.58
C -0.77 -2.23 0.03
C 0.52 2.17 1.48
H 0.53 3.85 0.10
H 0.83 4.30 1.78
H -0.89 -2.40 1.09
H -1.51 2.49 0.77
H -2.07 -3.85 -0.50
H 2.76 0.41 1.07
H 0.78 -0.19 -2.17
C 1.21 1.81 2.79
H 2.46 0.18 -0.71
C 2.04 0.35 0.27
C 0.79 1.17 0.37
H -0.40 -1.64 -3.75
C 0.16 -0.99 -1.79
C -1.44 -3.05 -0.87
H -1.24 2.99 2.45
C -0.51 -1.81 -2.69
H -2.14 -3.28 -4.19
C -0.99 2.24 1.70
C 0.72 -0.32 0.58

SMILES: Cc1ccc([C@H]2C[C@@H]2C(C)(C)C)cc1

---

25
C9H11NO4
C -1.32 2.84 1.98
O -0.86 -1.21 0.22
O 3.12 -2.17 -2.39
C -1.97 -0.66 0.94
C -0.73 -0.81 -1.06
H -1.33 0.11 -2.58
H -1.31 3.91 1.96
H -2.14 -1.35 1.76
C 0.53 -1.37 -1.65
H -2.84 -0.61 0.30
H 0.53 -2.45 -1.55
H 0.57 -1.14 -2.72
C -0.76 2.05 2.93
H 1.73 -1.02 0.12
H 1.79 0.29 -1.03
N -1.59 -0.06 -1.62
C -1.67 0.69 1.47
H -0.22 2.25 3.84
C 1.75 -0.79 -0.95
H 4.88 -1.22 -1.33
C -1.91 1.95 1.02
O 4.11 -0.81 -0.91
O -0.96 0.74 2.65
H -2.42 2.19 0.11
C 3.03 -1.35 -1.51

SMILES: N=C(CCC(=O)O)OCc1ccco1

---

14
C3H7FOS2
C -2.03 0.60 -0.95
H 2.18 -0.08 -0.36
H -0.40 -0.24 1.27
H 1.36 -1.72 2.33
C 1.64 -0.18 0.58
H -0.09 -1.14 -0.25
O 0.38 1.03 -1.95
S 2.30 -1.65 1.37
S -0.35 1.18 -0.67
C 0.15 -0.25 0.33
F 1.90 0.95 1.34
H -2.50 1.33 -1.60
H -2.56 0.55 0.00
H -1.99 -0.37 -1.44

SMILES: C[S@](=O)C[C@@H](F)S